Conformers, computed (isolated molecules, atoms numbered as in the SMILES, hydrogens last, ±0.1 kcal/mol)

C#Cc1ccc(C=O)s1

| conformer | shape | energy above the lowest (kcal/mol) |
| --- | --- | --- |
| 1 | C5-C6-C7-O8 180° | 0.00 |
| 2 | C5-C6-C7-O8 0° | 1.14 |

N#C[C@H]1CCC(=O)[C@H](C(F)(F)F)C1

| conformer | shape | energy above the lowest (kcal/mol) |
| --- | --- | --- |
| 1 | C6-C8-C9-F10 -63° | 0.00 |
| 2 | C6-C8-C9-F10 56° | 0.94 |
| 3 | C6-C8-C9-F10 -58° | 4.52 |
| 4 | C6-C8-C9-F10 -177° | 4.53 |
| 5 | C6-C8-C9-F10 -63° | 4.69 |

N#C[C@H]1CCC(=O)[C@@H](C(F)(F)F)C1

| conformer | shape | energy above the lowest (kcal/mol) |
| --- | --- | --- |
| 1 | C6-C8-C9-F10 63° | 0.00 |
| 2 | C6-C8-C9-F10 178° | 3.01 |

O=C(O)N1CC[C@H](Cc2ccccc2)C1

| conformer | shape | energy above the lowest (kcal/mol) |
| --- | --- | --- |
| 1 | O1-C2-O3-H16 0°; O1-C2-N4-C5 -180°; C6-C7-C8-C9 64°; C7-C8-C9-C10 -99° | 0.00 |
| 2 | O1-C2-O3-H16 0°; O1-C2-N4-C5 -3°; C6-C7-C8-C9 179°; C7-C8-C9-C10 -78° | 0.05 |
| 3 | O1-C2-O3-H16 1°; O1-C2-N4-C5 174°; C6-C7-C8-C9 -179°; C7-C8-C9-C10 -78° | 0.16 |
| 4 | O1-C2-O3-H16 0°; O1-C2-N4-C5 179°; C6-C7-C8-C9 179°; C7-C8-C9-C10 -79° | 0.17 |
| 5 | O1-C2-O3-H16 0°; O1-C2-N4-C5 2°; C6-C7-C8-C9 63°; C7-C8-C9-C10 -104° | 0.24 |

COBCc1ccc(Cl)cc1

| conformer | shape | energy above the lowest (kcal/mol) |
| --- | --- | --- |
| 1 | C1-O2-B3-C4 176°; O2-B3-C4-C5 -106°; B3-C4-C5-C6 -95° | 0.00 |
| 2 | C1-O2-B3-C4 -175°; O2-B3-C4-C5 103°; B3-C4-C5-C6 94° | 0.00 |
| 3 | C1-O2-B3-C4 -180°; O2-B3-C4-C5 -4°; B3-C4-C5-C6 73° | 0.20 |
| 4 | C1-O2-B3-C4 179°; O2-B3-C4-C5 167°; B3-C4-C5-C6 -63° | 0.90 |

CS(=O)(=O)N1CC[C@H](F)CC1=O

| conformer | shape | energy above the lowest (kcal/mol) |
| --- | --- | --- |
| 1 | C1-S2-N5-C6 108° | 0.00 |
| 2 | C1-S2-N5-C6 -135° | 0.72 |
| 3 | C1-S2-N5-C6 133° | 1.80 |
| 4 | C1-S2-N5-C6 -119° | 2.64 |